Proton affinity by substituent, calculated (isolated molecules, 298.15 K, ±0.5 kcal/mol)

substituent: molecule, product, proton affinity (kcal/mol)
methoxycarbonyl: COC(=O)NC(=O)NCF, COC(=O)NC(=[OH+])NCF, 207.5
4-(trifluoromethyl)phenyl: O=C(NCF)Nc1ccc(C(F)(F)F)cc1, [OH+]=C(NCF)Nc1ccc(C(F)(F)F)cc1, 207.7
benzyl: O=C(NCF)NCc1ccccc1, [OH+]=C(NCF)NCc1ccccc1, 217.7
amino: NNC(=O)NCF, NNC(=[OH+])NCF, 212.8
cyano: N#CNC(=O)NCF, N#CNC(=[OH+])NCF, 189.6
fluoromethyl: O=C(NCF)NCF, [OH+]=C(NCF)NCF, 205.1
allyl: C=CCNC(=O)NCF, C=CCNC(=[OH+])NCF, 215.5
propargyl: C#CCNC(=O)NCF, C#CCNC(=[OH+])NCF, 212.7
aminomethyl: NCNC(=O)NCF, NCNC(=[OH+])NCF, 219.7
H: NC(=O)NCF, NC(=[OH+])NCF, 206.2
chloromethyl: O=C(NCF)NCCl, [OH+]=C(NCF)NCCl, 206.2
4-chlorophenyl: O=C(NCF)Nc1ccc(Cl)cc1, [OH+]=C(NCF)Nc1ccc(Cl)cc1, 210.0